Computed deprotonation enthalpies (isolated molecules, 298.15 K, machine-learned potential, ±0.02 eV):

**Nc1cc[nH]c1NO**

ion formed,atom,deprotonation enthalpy (eV)
Nc1cc[n-]c1NO,N,15.163
Nc1cc[nH]c1[N-]O,N,15.835
Nc1cc[nH]c1N[O-],O,15.846

**C#CCOC=C**

ion formed,atom,deprotonation enthalpy (eV)
[C-]#CCOC=C,C,16.085

**ONCN(O)C1CC1**

ion formed,atom,deprotonation enthalpy (eV)
[O-]N(CNO)C1CC1,O,15.592
O[N-]CN(O)C1CC1,N,16.055

**C=CCCN**

ion formed,atom,deprotonation enthalpy (eV)
C=CCC[NH-],N,17.136

**C#CC1CCCC(O)O1**

ion formed,atom,deprotonation enthalpy (eV)
C#CC1CCCC([O-])O1,O,15.594
[C-]#CC1CCCC(O)O1,C,16.101

**O=C(O)C1CCCCS1**

ion formed,atom,deprotonation enthalpy (eV)
O=C([O-])C1CCCCS1,O,14.668
O=C(O)[C-]1CCCCS1,C,15.465

**NCNC(=O)C(N)CO**

ion formed,atom,deprotonation enthalpy (eV)
NC[N-]C(=O)C(N)CO,N,15.066
NCNC(=O)C(N)C[O-],O,15.734
[NH-]C(CO)C(=O)NCN,N,15.915
NCNC(=O)[C-](N)CO,C,15.947
[NH-]CNC(=O)C(N)CO,N,16.470

**N#CC1CCC(O)C1**

ion formed,atom,deprotonation enthalpy (eV)
N#CC1CCC([O-])C1,O,15.699
N#C[C-]1CCC(O)C1,C,16.050